**Conformers, calculated (isolated molecules, atoms numbered as in the SMILES, hydrogens last, machine-learned potential, ±0.004 eV)**

**C(#CN1CCCOC1)[C@@H]1CC[C@@H]2CSCN[C@H]2C1**

{"conformer": "1", "shape": "differs in other angles", "energy_above_the_lowest_ev": 0.000}
{"conformer": "2", "shape": "differs in other angles", "energy_above_the_lowest_ev": 0.269}
{"conformer": "3", "shape": "differs in other angles", "energy_above_the_lowest_ev": 0.289}

**C(#CN1CCCOC1)[C@@H]1CC[C@H]2CSCN[C@@H]2C1**

{"conformer": "1", "shape": "C1 on C9 equatorial; C13 on C12 equatorial; N16 on C17 equatorial; C11 on C12 equatorial; C18 on C17 equatorial", "energy_above_the_lowest_ev": 0.000}
{"conformer": "2", "shape": "C1 on C9 equatorial; C13 on C12 equatorial; N16 on C17 equatorial; C11 on C12 equatorial; C18 on C17 equatorial", "energy_above_the_lowest_ev": 0.110}
{"conformer": "3", "shape": "differs in other angles", "energy_above_the_lowest_ev": 0.255}

**C(#CN1CCCOC1)[C@@H]1CC[C@H]2CSCN[C@H]2C1**

{"conformer": "1", "shape": "C1 on C9 equatorial; C13 on C12 equatorial; N16 on C17 axial; C11 on C12 axial; C18 on C17 equatorial", "energy_above_the_lowest_ev": 0.000}
{"conformer": "2", "shape": "differs in other angles", "energy_above_the_lowest_ev": 0.016}
{"conformer": "3", "shape": "differs in other angles", "energy_above_the_lowest_ev": 0.208}
{"conformer": "4", "shape": "differs in other angles", "energy_above_the_lowest_ev": 0.224}
{"conformer": "5", "shape": "differs in other angles", "energy_above_the_lowest_ev": 0.336}

**CS(=O)(=O)[C@@H]1CCN(C=O)C1**

{"conformer": "1", "shape": "C1-S2-C5-C6 -176°; C7-N8-C9-O10 -177°", "energy_above_the_lowest_ev": 0.000}
{"conformer": "2", "shape": "C1-S2-C5-C6 176°; C7-N8-C9-O10 -180°", "energy_above_the_lowest_ev": 0.015}
{"conformer": "3", "shape": "C1-S2-C5-C6 54°; C7-N8-C9-O10 6°", "energy_above_the_lowest_ev": 0.029}
{"conformer": "4", "shape": "C1-S2-C5-C6 -68°; C7-N8-C9-O10 -6°", "energy_above_the_lowest_ev": 0.031}
{"conformer": "5", "shape": "C1-S2-C5-C6 -71°; C7-N8-C9-O10 171°", "energy_above_the_lowest_ev": 0.032}

**C=C[C@@H](OC(=O)CC(=C)C)C(=C)C**

{"conformer": "1", "shape": "C1-C2-C3-O4 -1°; C2-C3-O4-C5 -153°; C3-O4-C5-O6 8°; O4-C5-C7-C8 69°; C5-C7-C8-C9 -124°", "energy_above_the_lowest_ev": 0.000}
{"conformer": "2", "shape": "C1-C2-C3-O4 1°; C2-C3-O4-C5 -149°; C3-O4-C5-O6 4°; O4-C5-C7-C8 -172°; C5-C7-C8-C9 -114°", "energy_above_the_lowest_ev": 0.029}
{"conformer": "3", "shape": "C1-C2-C3-O4 0°; C2-C3-O4-C5 -157°; C3-O4-C5-O6 6°; O4-C5-C7-C8 63°; C5-C7-C8-C9 90°", "energy_above_the_lowest_ev": 0.030}
{"conformer": "4", "shape": "C1-C2-C3-O4 -3°; C2-C3-O4-C5 -124°; C3-O4-C5-O6 3°; O4-C5-C7-C8 95°; C5-C7-C8-C9 -106°", "energy_above_the_lowest_ev": 0.041}
{"conformer": "5", "shape": "C1-C2-C3-O4 123°; C2-C3-O4-C5 -129°; C3-O4-C5-O6 -2°; O4-C5-C7-C8 169°; C5-C7-C8-C9 116°", "energy_above_the_lowest_ev": 0.051}

**CN[C@@H]1CC[C@H](O)[C@@H](S(N)(=O)=O)[C@@H]([Si](C)(C)C)C1**

{"conformer": "1", "shape": "C1-N2-C3-C4 -165°; C5-C6-O7-H29 173°; C6-C8-S9-N10 -71°; C8-S9-N10-H31 -152°; C8-C13-Si14-C15 170°; hydrogen bond O7-H···O12 2.07 Å; hydrogen bond N10-H···O7 2.28 Å", "energy_above_the_lowest_ev": 0.000}
{"conformer": "2", "shape": "C1-N2-C3-C4 -170°; C5-C6-O7-H29 178°; C6-C8-S9-N10 68°; C8-S9-N10-H31 112°; C8-C13-Si14-C15 95°; hydrogen bond O7-H···O12 2.05 Å", "energy_above_the_lowest_ev": 0.038}
{"conformer": "3", "shape": "C1-N2-C3-C4 -80°; C5-C6-O7-H29 56°; C6-C8-S9-N10 -71°; C8-S9-N10-H31 50°; C8-C13-Si14-C15 -78°; hydrogen bond N10-H···O7 2.04 Å", "energy_above_the_lowest_ev": 0.059}
{"conformer": "4", "shape": "C1-N2-C3-C4 -79°; C5-C6-O7-H29 166°; C6-C8-S9-N10 -61°; C8-S9-N10-H31 123°; C8-C13-Si14-C15 -23°", "energy_above_the_lowest_ev": 0.095}
{"conformer": "5", "shape": "C1-N2-C3-C4 61°; C5-C6-O7-H29 49°; C6-C8-S9-N10 -61°; C8-S9-N10-H31 -108°; C8-C13-Si14-C15 -22°", "energy_above_the_lowest_ev": 0.128}